Bond strengths (calculated, isolated molecules, 298.15 K, machine-learned potential, ±0.6 kcal/mol):

CCOC1CCCC(NCC[Si](C)(CC=O)c2coc(C)n2)C1

{"bond": "C-C", "radicals_formed": "[CH2]NC1CCCC(OCC)C1 + [CH2][Si](C)(CC=O)c1coc(C)n1", "bond_dissociation_enthalpy_kcal_per_mol": 81.1}
{"bond": "C-N", "radicals_formed": "CCOC1CCCC([NH])C1 + [CH2]C[Si](C)(CC=O)c1coc(C)n1", "bond_dissociation_enthalpy_kcal_per_mol": 82.3}
{"bond": "C-O", "radicals_formed": "[CH2]C + Cc1nc([Si](C)(CC=O)CCNC2CCCC([O])C2)co1", "bond_dissociation_enthalpy_kcal_per_mol": 83.4}
{"bond": "C-N", "radicals_formed": "CCOC1C[CH]CCC1 + Cc1nc([Si](C)(CC=O)CC[NH])co1", "bond_dissociation_enthalpy_kcal_per_mol": 83.4}
{"bond": "C-C", "radicals_formed": "[CH2][Si](C)(CCNC1CCCC(OCC)C1)c1coc(C)n1 + [CH]=O", "bond_dissociation_enthalpy_kcal_per_mol": 84.3}
{"bond": "C-C", "radicals_formed": "[CH3] + [CH2]OC1CCCC(NCC[Si](C)(CC=O)c2coc(C)n2)C1", "bond_dissociation_enthalpy_kcal_per_mol": 85.2}
{"bond": "C-O", "radicals_formed": "CC[O] + Cc1nc([Si](C)(CC=O)CCNC2C[CH]CCC2)co1", "bond_dissociation_enthalpy_kcal_per_mol": 85.2}
{"bond": "C-Si", "radicals_formed": "CCOC1CCCC(NCC[Si](C)c2coc(C)n2)C1 + [CH2]C=O", "bond_dissociation_enthalpy_kcal_per_mol": 86.4}
{"bond": "C-H", "radicals_formed": "CCOC1CCCC(NCC[Si](C)(C[C]=O)c2coc(C)n2)C1 + [H]", "bond_dissociation_enthalpy_kcal_per_mol": 88.6}
{"bond": "C-H", "radicals_formed": "CCOC1CCCC(N[CH]C[Si](C)(CC=O)c2coc(C)n2)C1 + [H]", "bond_dissociation_enthalpy_kcal_per_mol": 89.8}
{"bond": "C-H", "radicals_formed": "CCOC1CCC[C](NCC[Si](C)(CC=O)c2coc(C)n2)C1 + [H]", "bond_dissociation_enthalpy_kcal_per_mol": 90.2}
{"bond": "C-H", "radicals_formed": "[CH2]c1nc([Si](C)(CC=O)CCNC2CCCC(OCC)C2)co1 + [H]", "bond_dissociation_enthalpy_kcal_per_mol": 90.8}
{"bond": "C-Si", "radicals_formed": "[CH2]CNC1CCCC(OCC)C1 + Cc1nc([Si](C)CC=O)co1", "bond_dissociation_enthalpy_kcal_per_mol": 91.6}
{"bond": "C-Si", "radicals_formed": "CCOC1CCCC(NCC[Si](CC=O)c2coc(C)n2)C1 + [CH3]", "bond_dissociation_enthalpy_kcal_per_mol": 91.7}
{"bond": "C-H", "radicals_formed": "CCO[C]1CCCC(NCC[Si](C)(CC=O)c2coc(C)n2)C1 + [H]", "bond_dissociation_enthalpy_kcal_per_mol": 93.8}
{"bond": "C-H", "radicals_formed": "C[CH]OC1CCCC(NCC[Si](C)(CC=O)c2coc(C)n2)C1 + [H]", "bond_dissociation_enthalpy_kcal_per_mol": 93.8}
{"bond": "C-H", "radicals_formed": "CCOC1CCCC(NCC[Si](C)([CH]C=O)c2coc(C)n2)C1 + [H]", "bond_dissociation_enthalpy_kcal_per_mol": 94.8}
{"bond": "N-H", "radicals_formed": "CCOC1CCCC([N]CC[Si](C)(CC=O)c2coc(C)n2)C1 + [H]", "bond_dissociation_enthalpy_kcal_per_mol": 95.0}
{"bond": "C-H", "radicals_formed": "CCOC1CCCC(NC[CH][Si](C)(CC=O)c2coc(C)n2)C1 + [H]", "bond_dissociation_enthalpy_kcal_per_mol": 97.6}
{"bond": "C-H", "radicals_formed": "CCOC1[CH]CCC(NCC[Si](C)(CC=O)c2coc(C)n2)C1 + [H]", "bond_dissociation_enthalpy_kcal_per_mol": 98.8}
{"bond": "C-H", "radicals_formed": "CCOC1C[CH]CC(NCC[Si](C)(CC=O)c2coc(C)n2)C1 + [H]", "bond_dissociation_enthalpy_kcal_per_mol": 99.2}
{"bond": "C-H", "radicals_formed": "CCOC1[CH]C(NCC[Si](C)(CC=O)c2coc(C)n2)CCC1 + [H]", "bond_dissociation_enthalpy_kcal_per_mol": 99.4}
{"bond": "C-H", "radicals_formed": "CCOC1CC[CH]C(NCC[Si](C)(CC=O)c2coc(C)n2)C1 + [H]", "bond_dissociation_enthalpy_kcal_per_mol": 99.8}
{"bond": "C-H", "radicals_formed": "[CH2]COC1CCCC(NCC[Si](C)(CC=O)c2coc(C)n2)C1 + [H]", "bond_dissociation_enthalpy_kcal_per_mol": 101.1}
{"bond": "C-H", "radicals_formed": "[CH2][Si](CC=O)(CCNC1CCCC(OCC)C1)c1coc(C)n1 + [H]", "bond_dissociation_enthalpy_kcal_per_mol": 101.3}
{"bond": "C-Si", "radicals_formed": "CCOC1CCCC(NCC[Si](C)CC=O)C1 + Cc1n[c]co1", "bond_dissociation_enthalpy_kcal_per_mol": 113.1}
{"bond": "C-C", "radicals_formed": "CCOC1CCCC(NCC[Si](C)(CC=O)c2co[c]n2)C1 + [CH3]", "bond_dissociation_enthalpy_kcal_per_mol": 113.8}
{"bond": "C-H", "radicals_formed": "CCOC1CCCC(NCC[Si](C)(CC=O)c2[c]oc(C)n2)C1 + [H]", "bond_dissociation_enthalpy_kcal_per_mol": 120.1}

Cc1cc(Cc2ccccc2)[nH]n1

{"bond": "C-H", "radicals_formed": "Cc1cc([CH]c2ccccc2)[nH]n1 + [H]", "bond_dissociation_enthalpy_kcal_per_mol": 81.8}
{"bond": "C-C", "radicals_formed": "[CH2]c1cc(C)n[nH]1 + [c]1ccccc1", "bond_dissociation_enthalpy_kcal_per_mol": 90.7}
{"bond": "C-H", "radicals_formed": "[CH2]c1cc(Cc2ccccc2)[nH]n1 + [H]", "bond_dissociation_enthalpy_kcal_per_mol": 91.9}
{"bond": "C-C", "radicals_formed": "Cc1c[c][nH]n1 + [CH2]c1ccccc1", "bond_dissociation_enthalpy_kcal_per_mol": 98.3}
{"bond": "N-H", "radicals_formed": "CC1=N[N]C(Cc2ccccc2)=C1 + [H]", "bond_dissociation_enthalpy_kcal_per_mol": 102.5}
{"bond": "C-C", "radicals_formed": "[CH3] + [c]1cc(Cc2ccccc2)[nH]n1", "bond_dissociation_enthalpy_kcal_per_mol": 109.0}
{"bond": "C-H", "radicals_formed": "Cc1cc(Cc2c[c]ccc2)[nH]n1 + [H]", "bond_dissociation_enthalpy_kcal_per_mol": 112.7}
{"bond": "C-H", "radicals_formed": "Cc1cc(Cc2[c]cccc2)[nH]n1 + [H]", "bond_dissociation_enthalpy_kcal_per_mol": 112.7}
{"bond": "C-H", "radicals_formed": "Cc1cc(Cc2cc[c]cc2)[nH]n1 + [H]", "bond_dissociation_enthalpy_kcal_per_mol": 113.0}
{"bond": "C-H", "radicals_formed": "Cc1[c]c(Cc2ccccc2)[nH]n1 + [H]", "bond_dissociation_enthalpy_kcal_per_mol": 120.0}

CCC1CC(S(C)(=O)=O)CCC1=O

{"bond": "C-S", "radicals_formed": "CCC1CC([S](=O)=O)CCC1=O + [CH3]", "bond_dissociation_enthalpy_kcal_per_mol": 70.8}
{"bond": "C-S", "radicals_formed": "CCC1C[CH]CCC1=O + C[S](=O)=O", "bond_dissociation_enthalpy_kcal_per_mol": 71.0}
{"bond": "C-C", "radicals_formed": "[CH2]C + CS(=O)(=O)C1C[CH]C(=O)CC1", "bond_dissociation_enthalpy_kcal_per_mol": 80.6}
{"bond": "C-H", "radicals_formed": "CC[C]1CC(S(C)(=O)=O)CCC1=O + [H]", "bond_dissociation_enthalpy_kcal_per_mol": 87.8}
{"bond": "C-C", "radicals_formed": "[CH3] + [CH2]C1CC(S(C)(=O)=O)CCC1=O", "bond_dissociation_enthalpy_kcal_per_mol": 90.4}
{"bond": "C-H", "radicals_formed": "CCC1CC(S(C)(=O)=O)C[CH]C1=O + [H]", "bond_dissociation_enthalpy_kcal_per_mol": 92.8}
{"bond": "C-H", "radicals_formed": "CCC1CC(S(C)(=O)=O)[CH]CC1=O + [H]", "bond_dissociation_enthalpy_kcal_per_mol": 96.7}
{"bond": "C-H", "radicals_formed": "CCC1[CH]C(S(C)(=O)=O)CCC1=O + [H]", "bond_dissociation_enthalpy_kcal_per_mol": 96.9}
{"bond": "C-H", "radicals_formed": "CCC1C[C](S(C)(=O)=O)CCC1=O + [H]", "bond_dissociation_enthalpy_kcal_per_mol": 97.0}
{"bond": "C-H", "radicals_formed": "C[CH]C1CC(S(C)(=O)=O)CCC1=O + [H]", "bond_dissociation_enthalpy_kcal_per_mol": 98.9}
{"bond": "C-H", "radicals_formed": "[CH2]CC1CC(S(C)(=O)=O)CCC1=O + [H]", "bond_dissociation_enthalpy_kcal_per_mol": 101.2}
{"bond": "C-H", "radicals_formed": "[CH2]S(=O)(=O)C1CCC(=O)C(CC)C1 + [H]", "bond_dissociation_enthalpy_kcal_per_mol": 104.3}

CC(C)(C)N1CC(c2ccccc2)CC1=O

{"bond": "C-C", "radicals_formed": "[CH3] + C[C](C)N1CC(c2ccccc2)CC1=O", "bond_dissociation_enthalpy_kcal_per_mol": 83.4}
{"bond": "C-H", "radicals_formed": "CC(C)(C)N1C[C](c2ccccc2)CC1=O + [H]", "bond_dissociation_enthalpy_kcal_per_mol": 84.9}
{"bond": "C-N", "radicals_formed": "C[C](C)C + O=C1CC(c2ccccc2)C[N]1", "bond_dissociation_enthalpy_kcal_per_mol": 91.3}
{"bond": "C-H", "radicals_formed": "CC(C)(C)N1[CH]C(c2ccccc2)CC1=O + [H]", "bond_dissociation_enthalpy_kcal_per_mol": 91.8}
{"bond": "C-H", "radicals_formed": "CC(C)(C)N1CC(c2ccccc2)[CH]C1=O + [H]", "bond_dissociation_enthalpy_kcal_per_mol": 94.9}
{"bond": "C-C", "radicals_formed": "CC(C)(C)N1C[CH]CC1=O + [c]1ccccc1", "bond_dissociation_enthalpy_kcal_per_mol": 100.9}
{"bond": "C-H", "radicals_formed": "[CH2]C(C)(C)N1CC(c2ccccc2)CC1=O + [H]", "bond_dissociation_enthalpy_kcal_per_mol": 102.7}
{"bond": "C-H", "radicals_formed": "CC(C)(C)N1CC(c2c[c]ccc2)CC1=O + [H]", "bond_dissociation_enthalpy_kcal_per_mol": 112.6}
{"bond": "C-H", "radicals_formed": "CC(C)(C)N1CC(c2[c]cccc2)CC1=O + [H]", "bond_dissociation_enthalpy_kcal_per_mol": 112.7}
{"bond": "C-H", "radicals_formed": "CC(C)(C)N1CC(c2cc[c]cc2)CC1=O + [H]", "bond_dissociation_enthalpy_kcal_per_mol": 113.0}

N#Cc1cccc(C=CCBr)c1

{"bond": "C-Br", "radicals_formed": "[CH2]C=Cc1cccc(C#N)c1 + [Br]", "bond_dissociation_enthalpy_kcal_per_mol": 51.7}
{"bond": "C-H", "radicals_formed": "N#Cc1cccc(C=C[CH]Br)c1 + [H]", "bond_dissociation_enthalpy_kcal_per_mol": 81.5}
{"bond": "C-C", "radicals_formed": "[CH]=Cc1cccc(C#N)c1 + [CH2]Br", "bond_dissociation_enthalpy_kcal_per_mol": 100.9}
{"bond": "C-H", "radicals_formed": "N#Cc1cccc([C]=CCBr)c1 + [H]", "bond_dissociation_enthalpy_kcal_per_mol": 105.0}
{"bond": "C-H", "radicals_formed": "N#Cc1cccc(C=[C]CBr)c1 + [H]", "bond_dissociation_enthalpy_kcal_per_mol": 107.1}
{"bond": "C-H", "radicals_formed": "N#Cc1cc[c]c(C=CCBr)c1 + [H]", "bond_dissociation_enthalpy_kcal_per_mol": 112.6}
{"bond": "C-H", "radicals_formed": "N#Cc1c[c]cc(C=CCBr)c1 + [H]", "bond_dissociation_enthalpy_kcal_per_mol": 113.4}
{"bond": "C-H", "radicals_formed": "N#Cc1[c]c(C=CCBr)ccc1 + [H]", "bond_dissociation_enthalpy_kcal_per_mol": 114.0}
{"bond": "C-H", "radicals_formed": "N#Cc1[c]ccc(C=CCBr)c1 + [H]", "bond_dissociation_enthalpy_kcal_per_mol": 115.0}
{"bond": "C-C", "radicals_formed": "N#Cc1c[c]ccc1 + [CH]=CCBr", "bond_dissociation_enthalpy_kcal_per_mol": 117.8}
{"bond": "C-C", "radicals_formed": "[C]#N + BrCC=Cc1c[c]ccc1", "bond_dissociation_enthalpy_kcal_per_mol": 133.3}

CCCNCCO

{"bond": "C-C", "radicals_formed": "[CH2]NCCC + [CH2]O", "bond_dissociation_enthalpy_kcal_per_mol": 81.1}
{"bond": "C-C", "radicals_formed": "[CH2]C + [CH2]NCCO", "bond_dissociation_enthalpy_kcal_per_mol": 81.5}
{"bond": "C-N", "radicals_formed": "[CH2]CC + [NH]CCO", "bond_dissociation_enthalpy_kcal_per_mol": 82.8}
{"bond": "C-N", "radicals_formed": "CCC[NH] + [CH2]CO", "bond_dissociation_enthalpy_kcal_per_mol": 84.6}
{"bond": "C-C", "radicals_formed": "[CH3] + [CH2]CNCCO", "bond_dissociation_enthalpy_kcal_per_mol": 89.6}
{"bond": "C-H", "radicals_formed": "CCCN[CH]CO + [H]", "bond_dissociation_enthalpy_kcal_per_mol": 92.8}
{"bond": "C-H", "radicals_formed": "CC[CH]NCCO + [H]", "bond_dissociation_enthalpy_kcal_per_mol": 92.8}
{"bond": "C-H", "radicals_formed": "CCCNC[CH]O + [H]", "bond_dissociation_enthalpy_kcal_per_mol": 93.6}
{"bond": "N-H", "radicals_formed": "CCC[N]CCO + [H]", "bond_dissociation_enthalpy_kcal_per_mol": 93.9}
{"bond": "C-O", "radicals_formed": "[CH2]CNCCC + [OH]", "bond_dissociation_enthalpy_kcal_per_mol": 96.3}
{"bond": "C-H", "radicals_formed": "C[CH]CNCCO + [H]", "bond_dissociation_enthalpy_kcal_per_mol": 98.9}
{"bond": "C-H", "radicals_formed": "[CH2]CCNCCO + [H]", "bond_dissociation_enthalpy_kcal_per_mol": 100.9}
{"bond": "O-H", "radicals_formed": "CCCNCC[O] + [H]", "bond_dissociation_enthalpy_kcal_per_mol": 105.9}

CS(=O)(=O)c1cc2ccc(Cl)cc2o1

{"bond": "C-S", "radicals_formed": "[CH3] + O=[S](=O)c1cc2ccc(Cl)cc2o1", "bond_dissociation_enthalpy_kcal_per_mol": 73.7}
{"bond": "C-S", "radicals_formed": "C[S](=O)=O + Clc1ccc2c[c]oc2c1", "bond_dissociation_enthalpy_kcal_per_mol": 85.4}
{"bond": "C-Cl", "radicals_formed": "CS(=O)(=O)c1cc2cc[c]cc2o1 + [Cl]", "bond_dissociation_enthalpy_kcal_per_mol": 96.5}
{"bond": "C-H", "radicals_formed": "[CH2]S(=O)(=O)c1cc2ccc(Cl)cc2o1 + [H]", "bond_dissociation_enthalpy_kcal_per_mol": 104.2}
{"bond": "C-H", "radicals_formed": "CS(=O)(=O)c1cc2[c]cc(Cl)cc2o1 + [H]", "bond_dissociation_enthalpy_kcal_per_mol": 114.2}
{"bond": "C-H", "radicals_formed": "CS(=O)(=O)c1cc2c[c]c(Cl)cc2o1 + [H]", "bond_dissociation_enthalpy_kcal_per_mol": 115.2}
{"bond": "C-H", "radicals_formed": "CS(=O)(=O)c1cc2ccc(Cl)[c]c2o1 + [H]", "bond_dissociation_enthalpy_kcal_per_mol": 117.3}
{"bond": "C-H", "radicals_formed": "CS(=O)(=O)c1[c]c2ccc(Cl)cc2o1 + [H]", "bond_dissociation_enthalpy_kcal_per_mol": 122.0}

CSC1CCC([N+](=O)[O-])C1

{"bond": "C-N", "radicals_formed": "CSC1C[CH]CC1 + O=[N+][O-]", "bond_dissociation_enthalpy_kcal_per_mol": 60.5}
{"bond": "C-S", "radicals_formed": "C[S] + O=[N+]([O-])C1C[CH]CC1", "bond_dissociation_enthalpy_kcal_per_mol": 70.8}
{"bond": "C-S", "radicals_formed": "[CH3] + O=[N+]([O-])C1CCC([S])C1", "bond_dissociation_enthalpy_kcal_per_mol": 74.5}
{"bond": "C-H", "radicals_formed": "CS[C]1CCC([N+](=O)[O-])C1 + [H]", "bond_dissociation_enthalpy_kcal_per_mol": 91.5}
{"bond": "C-H", "radicals_formed": "CSC1CC[C]([N+](=O)[O-])C1 + [H]", "bond_dissociation_enthalpy_kcal_per_mol": 92.2}
{"bond": "C-H", "radicals_formed": "[CH2]SC1CCC([N+](=O)[O-])C1 + [H]", "bond_dissociation_enthalpy_kcal_per_mol": 93.6}
{"bond": "C-H", "radicals_formed": "CSC1[CH]C([N+](=O)[O-])CC1 + [H]", "bond_dissociation_enthalpy_kcal_per_mol": 96.3}
{"bond": "C-H", "radicals_formed": "CSC1[CH]CC([N+](=O)[O-])C1 + [H]", "bond_dissociation_enthalpy_kcal_per_mol": 97.2}
{"bond": "C-H", "radicals_formed": "CSC1C[CH]C([N+](=O)[O-])C1 + [H]", "bond_dissociation_enthalpy_kcal_per_mol": 98.3}